# Computed geometry of CSCN(C)C(=O)CC1CC1, C8H15NOS (isolated molecules, Å, at the energy minimum)

26
C8H15NOS
C -0.050 1.804 -0.271
H -2.197 0.176 -0.828
H 2.685 -2.251 -1.268
H -0.125 -2.657 1.377
H 2.072 1.892 -0.937
H 1.661 -0.976 -0.582
C 1.418 2.072 -0.098
H -0.500 1.735 1.813
H 2.309 -2.250 0.471
C -1.968 -0.880 -0.774
H 1.841 1.846 0.870
H -1.542 -1.197 -1.727
H -0.358 1.461 -1.250
H 0.447 3.807 -1.098
C 1.926 -2.029 -0.521
N -1.037 -1.160 0.299
H -1.885 1.382 0.785
H -1.477 -3.191 0.347
C -0.812 1.230 0.901
S 0.507 -3.070 -0.906
C 0.448 3.219 -0.194
C -0.455 -0.228 1.113
O 0.366 -0.542 1.963
H -2.898 -1.429 -0.611
C -0.610 -2.533 0.415
H 0.234 3.769 0.710

Rotational constants (GHz): 1.499, 0.587, 0.536